Bond dissociation enthalpy by substituent (calculated, gas phase, 298.15 K, ±2 kJ/mol)

| substituent | molecule | product | bond dissociation enthalpy (kJ/mol) |
| --- | --- | --- | --- |
| hydroxy | Nc1nc(=O)[nH]cc1O | [NH]c1nc(=O)[nH]cc1O + [H] | 412.1 |
| acetamido | CC(=O)Nc1c[nH]c(=O)nc1N | CC(=O)Nc1c[nH]c(=O)nc1[NH] + [H] | 416.9 |
| dihydroxyboryl | Nc1nc(=O)[nH]cc1B(O)O | [NH]c1nc(=O)[nH]cc1B(O)O + [H] | 425.7 |
| dimethylamino | CN(C)c1c[nH]c(=O)nc1N | CN(C)c1c[nH]c(=O)nc1[NH] + [H] | 429.6 |
| trimethylsilyl | C[Si](C)(C)c1c[nH]c(=O)nc1N | C[Si](C)(C)c1c[nH]c(=O)nc1[NH] + [H] | 434.1 |
| cyanomethyl | N#CCc1c[nH]c(=O)nc1N | N#CCc1c[nH]c(=O)nc1[NH] + [H] | 435.2 |
| isopropyl | CC(C)c1c[nH]c(=O)nc1N | CC(C)c1c[nH]c(=O)nc1[NH] + [H] | 437.6 |
| carbamoyl | NC(=O)c1c[nH]c(=O)nc1N | [NH]c1nc(=O)[nH]cc1C(N)=O + [H] | 440.4 |
| H | Nc1cc[nH]c(=O)n1 | [NH]c1cc[nH]c(=O)n1 + [H] | 442.4 |
| benzyl | Nc1nc(=O)[nH]cc1Cc1ccccc1 | [NH]c1nc(=O)[nH]cc1Cc1ccccc1 + [H] | 443.0 |
| 2-hydroxyethyl | Nc1nc(=O)[nH]cc1CCO | [NH]c1nc(=O)[nH]cc1CCO + [H] | 444.4 |
| allyl | C=CCc1c[nH]c(=O)nc1N | C=CCc1c[nH]c(=O)nc1[NH] + [H] | 444.4 |
| acetoxy | CC(=O)Oc1c[nH]c(=O)nc1N | CC(=O)Oc1c[nH]c(=O)nc1[NH] + [H] | 444.7 |
| hydroxymethyl | Nc1nc(=O)[nH]cc1CO | [NH]c1nc(=O)[nH]cc1CO + [H] | 445.1 |
| 4-cyanophenyl | N#Cc1ccc(-c2c[nH]c(=O)nc2N)cc1 | N#Cc1ccc(-c2c[nH]c(=O)nc2[NH])cc1 + [H] | 446.2 |
| 4-nitrophenyl | Nc1nc(=O)[nH]cc1-c1ccc([N+](=O)[O-])cc1 | [NH]c1nc(=O)[nH]cc1-c1ccc([N+](=O)[O-])cc1 + [H] | 446.3 |
| 4-(trifluoromethyl)phenyl | Nc1nc(=O)[nH]cc1-c1ccc(C(F)(F)F)cc1 | [NH]c1nc(=O)[nH]cc1-c1ccc(C(F)(F)F)cc1 + [H] | 447.0 |
| 4-pyridyl | Nc1nc(=O)[nH]cc1-c1ccncc1 | [NH]c1nc(=O)[nH]cc1-c1ccncc1 + [H] | 447.4 |
| cyclopropyl | Nc1nc(=O)[nH]cc1C1CC1 | [NH]c1nc(=O)[nH]cc1C1CC1 + [H] | 447.9 |
| 4-methoxyphenyl | COc1ccc(-c2c[nH]c(=O)nc2N)cc1 | COc1ccc(-c2c[nH]c(=O)nc2[NH])cc1 + [H] | 448.0 |
| methoxymethyl | COCc1c[nH]c(=O)nc1N | COCc1c[nH]c(=O)nc1[NH] + [H] | 448.0 |
| 4-aminophenyl | Nc1ccc(-c2c[nH]c(=O)nc2N)cc1 | [NH]c1nc(=O)[nH]cc1-c1ccc(N)cc1 + [H] | 448.1 |
| phenyl | Nc1nc(=O)[nH]cc1-c1ccccc1 | [NH]c1nc(=O)[nH]cc1-c1ccccc1 + [H] | 448.4 |
| 4-methylphenyl | Cc1ccc(-c2c[nH]c(=O)nc2N)cc1 | Cc1ccc(-c2c[nH]c(=O)nc2[NH])cc1 + [H] | 448.5 |
| 2-thienyl | Nc1nc(=O)[nH]cc1-c1cccs1 | [NH]c1nc(=O)[nH]cc1-c1cccs1 + [H] | 450.6 |
| aminomethyl | NCc1c[nH]c(=O)nc1N | [NH]c1nc(=O)[nH]cc1CN + [H] | 451.5 |
| methylsulfinyl | CS(=O)c1c[nH]c(=O)nc1N | CS(=O)c1c[nH]c(=O)nc1[NH] + [H] | 452.9 |
| phenoxy | Nc1nc(=O)[nH]cc1Oc1ccccc1 | [NH]c1nc(=O)[nH]cc1Oc1ccccc1 + [H] | 454.1 |
| methoxy | COc1c[nH]c(=O)nc1N | COc1c[nH]c(=O)nc1[NH] + [H] | 454.5 |
| chloro | Nc1nc(=O)[nH]cc1Cl | [NH]c1nc(=O)[nH]cc1Cl + [H] | 455.7 |
| propynyl | CC#Cc1c[nH]c(=O)nc1N | CC#Cc1c[nH]c(=O)nc1[NH] + [H] | 456.6 |
| cyano | N#Cc1c[nH]c(=O)nc1N | N#Cc1c[nH]c(=O)nc1[NH] + [H] | 460.7 |
| methyl | Cc1c[nH]c(=O)nc1N | Cc1c[nH]c(=O)nc1[NH] + [H] | 462.3 |
| bromo | Nc1nc(=O)[nH]cc1Br | [NH]c1nc(=O)[nH]cc1Br + [H] | 466.5 |
| acetyl | CC(=O)c1c[nH]c(=O)nc1N | CC(=O)c1c[nH]c(=O)nc1[NH] + [H] | 466.8 |
| fluoromethyl | Nc1nc(=O)[nH]cc1CF | [NH]c1nc(=O)[nH]cc1CF + [H] | 469.5 |
| trifluoromethyl | Nc1nc(=O)[nH]cc1C(F)(F)F | [NH]c1nc(=O)[nH]cc1C(F)(F)F + [H] | 469.8 |
| methoxycarbonyl | COC(=O)c1c[nH]c(=O)nc1N | COC(=O)c1c[nH]c(=O)nc1[NH] + [H] | 477.0 |
| carboxy | Nc1nc(=O)[nH]cc1C(=O)O | [NH]c1nc(=O)[nH]cc1C(=O)O + [H] | 477.9 |
| nitro | Nc1nc(=O)[nH]cc1[N+](=O)[O-] | [NH]c1nc(=O)[nH]cc1[N+](=O)[O-] + [H] | 479.7 |